Proton affinities, computed (gas phase, 298.15 K, ±0.5 kcal/mol)

**C#CCC1CCC(N)C1**

ion formed: atom, proton affinity (kcal/mol)
C#CCC1CCC([NH3+])C1: N, 229.3

**N=C(Br)CC(F)(F)F**

[NH2+]=C(Br)CC(F)(F)F: N, 202.4

**O=C(O)COCS**

OC(=[OH+])COCS: O, 194.9
O=C(O)COC[SH2+]: S, 191.1
O=C(O)C[OH+]CS: O, 191.1
O=C([OH2+])COCS: O, 180.0

**CNC(=O)NC**

CNC(=[OH+])NC: O, 217.9

**CC(C)C=CC(=O)O**

CC(C)C=CC(O)=[OH+]: O, 199.2